# Enthalpies of isomers (calculated, isolated molecules, 298.15 K)

## C14H16FN3O2 (±1.3 kJ/mol)

isomer,ΔH relative to the lowest isomer listed (kJ/mol)
C#C[C@H]1CC[C@@H](F)[C@@H](C(=O)Nc2cncc(OC)n2)C1,12
C#C[C@H]1CC[C@H](F)[C@@H](C(=O)Nc2cncc(OC)n2)C1,3
C#C[C@H]1CC[C@H](F)[C@H](C(=O)Nc2cncc(OC)n2)C1,2
C#C[C@H]1CC[C@@H](F)[C@H](C(=O)Nc2cncc(OC)n2)C1,0

## C16H17FN4O3 (±1.4 kJ/mol)

isomer,ΔH relative to the lowest isomer listed (kJ/mol)
CC(=O)c1c([C@H](CC[C@@H]2Cc3cc[nH]c3C2)[N+](=O)[O-])cnnc1F,6
CC(=O)c1c([C@H](CC[C@H]2Cc3cc[nH]c3C2)[N+](=O)[O-])cnnc1F,0

## C15H27N5O (±1.3 kJ/mol)

isomer,ΔH relative to the lowest isomer listed (kJ/mol)
CC[C@H]1CC[C@H]2CN(Cc3nnc(CO)[nH]3)CN[C@H]2CC1,23
CC[C@H]1CC[C@@H]2CN(Cc3nnc(CO)[nH]3)CN[C@@H]2CC1,10
CC[C@H]1CC[C@H]2CN(Cc3nnc(CO)[nH]3)CN[C@@H]2CC1,5
CC[C@H]1CC[C@@H]2CN(Cc3nnc(CO)[nH]3)CN[C@H]2CC1,0

## C10H14O2 (±2 kJ/mol)

isomer,ΔH relative to the lowest isomer listed (kJ/mol)
CC(=O)C/C=C(/C1CC1)[C@H]1CO1,258
Cc1ccc(C[C@H](O)CO)cc1,0

## C9H17NO2 (±2 kJ/mol)

isomer,ΔH relative to the lowest isomer listed (kJ/mol)
CC(C)(C)N1C[C@H](CO)CC1=O,15
CC(C)(C)[C@H]1CC(=O)N(CO)C1,0

## C9H10O (±0.8 kJ/mol)

isomer,ΔH relative to the lowest isomer listed (kJ/mol)
CC(=O)[C@H]1[C@H]2C=CC=C[C@H]21,29
CC(=O)[C@@H]1[C@H]2C=CC=C[C@H]21,0

## C8H14S (±0.8 kJ/mol)

isomer,ΔH relative to the lowest isomer listed (kJ/mol)
C=C[C@H]1CCC[C@H](S)C1,5
C=C[C@H]1CCC[C@@H](S)C1,0

## C9H14O (±0.8 kJ/mol)

isomer,ΔH relative to the lowest isomer listed (kJ/mol)
C=C/C=C\OCC(=C)CC,2
C=C/C=C/OCC(=C)CC,0